Conformers of CC(C)(C)[C@@](Cc1nncs1)(C(N)=O)[C@@]1(Br)CCCCNC1 (computed, isolated molecules, atoms numbered as in the SMILES, hydrogens last, ±0.1 kcal/mol):

conformer: shape, energy above the lowest (kcal/mol)
1: C1-C2-C5-C6 164°; C2-C5-C6-C7 51°; C5-C6-C7-N8 -113°; C2-C5-C12-N13 53°; C5-C12-N13-H35 172°, 0.00
2: C1-C2-C5-C6 -76°; C2-C5-C6-C7 50°; C5-C6-C7-N8 -112°; C2-C5-C12-N13 55°; C5-C12-N13-H35 173°, 0.48
3: C1-C2-C5-C6 69°; C2-C5-C6-C7 -178°; C5-C6-C7-N8 -86°; C2-C5-C12-N13 -111°; C5-C12-N13-H35 -176°; hydrogen bond N13-H···N8 1.92 Å, 1.40
4: C1-C2-C5-C6 172°; C2-C5-C6-C7 53°; C5-C6-C7-N8 79°; C2-C5-C12-N13 -117°; C5-C12-N13-H35 176°; hydrogen bond N13-H···N8 1.88 Å, 1.52
5: C1-C2-C5-C6 89°; C2-C5-C6-C7 -69°; C5-C6-C7-N8 59°; C2-C5-C12-N13 105°; C5-C12-N13-H35 35°, 5.93